Enthalpies of homolysis (calculated, isolated molecules, 298.15 K, some bonds left out, ±1.9 kJ/mol):

NC(=O)C(=O)B(O)O:

| bond | radicals formed | enthalpy of homolysis (kJ/mol) |
| --- | --- | --- |
| C-C | N[C]=O + O=[C]B(O)O | 321.5 |
| C-N | [NH2] (amino radical) + O=[C]C(=O)B(O)O | 400.4 |
| C-B | NC(=O)[C]=O + O[B]O | 411.6 |
| O-H | NC(=O)C(=O)B([O])O + [H] (hydrogen atom) | 485.7 |
| N-H | [NH]C(=O)C(=O)B(O)O + [H] (hydrogen atom) | 505.0 |

NC(=O)C(=O)C(=O)Br:

| bond | radicals formed | enthalpy of homolysis (kJ/mol) |
| --- | --- | --- |
| C-Br | NC(=O)C(=O)[C]=O + [Br] (bromine atom) | 237.8 |
| C-C | N[C]=O + O=[C]C(=O)Br | 313.9 |
| C-N | [NH2] (amino radical) + O=[C]C(=O)C(=O)Br | 392.7 |
| N-H | [NH]C(=O)C(=O)C(=O)Br + [H] (hydrogen atom) | 493.6 |

NC(=O)C(=O)C(=O)CO:

| bond | radicals formed | enthalpy of homolysis (kJ/mol) |
| --- | --- | --- |
| C-C | NC(=O)C(=O)[C]=O + [CH2]O | 302.3 |
| C-C | NC(=O)[C]=O + O=[C]CO | 311.1 |
| C-C | N[C]=O + O=[C]C(=O)CO | 314.4 |
| C-H | NC(=O)C(=O)C(=O)[CH]O + [H] (hydrogen atom) | 322.7 |
| C-O | [CH2]C(=O)C(=O)C(N)=O + [OH] (hydroxyl radical) | 369.3 |
| C-N | [NH2] (amino radical) + O=[C]C(=O)C(=O)CO | 385.0 |
| O-H | NC(=O)C(=O)C(=O)C[O] + [H] (hydrogen atom) | 448.4 |
| N-H | [NH]C(=O)C(=O)C(=O)CO + [H] (hydrogen atom) | 489.5 |

NC(=O)C(=O)C=O:

| bond | radicals formed | enthalpy of homolysis (kJ/mol) |
| --- | --- | --- |
| C-C | NC(=O)[C]=O + [CH]=O (formyl radical) | 297.1 |
| C-C | N[C]=O + O=[C]C=O | 304.8 |
| C-H | NC(=O)C(=O)[C]=O + [H] (hydrogen atom) | 329.6 |
| C-N | [NH2] (amino radical) + O=[C]C(=O)C=O | 384.3 |
| N-H | [NH]C(=O)C(=O)C=O + [H] (hydrogen atom) | 485.4 |

NC(=O)C(=O)CC(=O)O:

| bond | radicals formed | enthalpy of homolysis (kJ/mol) |
| --- | --- | --- |
| C-C | N[C]=O + O=[C]CC(=O)O | 338.2 |
| C-C | NC(=O)[C]=O + [CH2]C(=O)O | 347.6 |
| C-C | [CH2]C(=O)C(N)=O + O=[C]O | 348.3 |
| C-H | NC(=O)C(=O)[CH]C(=O)O + [H] (hydrogen atom) | 386.4 |
| C-N | [NH2] (amino radical) + O=[C]C(=O)CC(=O)O | 419.9 |
| C-O | NC(=O)C(=O)C[C]=O + [OH] (hydroxyl radical) | 457.4 |
| O-H | NC(=O)C(=O)CC([O])=O + [H] (hydrogen atom) | 465.0 |
| N-H | [NH]C(=O)C(=O)CC(=O)O + [H] (hydrogen atom) | 490.7 |

NCC(=O)C(=O)F:

| bond | radicals formed | enthalpy of homolysis (kJ/mol) |
| --- | --- | --- |
| C-H | N[CH]C(=O)C(=O)F + [H] (hydrogen atom) | 294.1 |
| C-N | [NH2] (amino radical) + [CH2]C(=O)C(=O)F | 329.4 |
| C-C | [CH2]N + O=[C]C(=O)F | 332.2 |
| C-C | NC[C]=O + O=[C]F | 334.5 |
| N-H | [NH]CC(=O)C(=O)F + [H] (hydrogen atom) | 424.6 |
| C-F | NCC(=O)[C]=O + [F] (fluorine atom) | 484.8 |